# Bond lengths and angles of CP(C)[C@H](CN)CC1CC1, calculated (gas phase, atoms numbered as in the SMILES, hydrogens last)

{"bond": "C1-P2", "length_angstrom": 1.835}
{"bond": "P2-C3", "length_angstrom": 1.839}
{"bond": "P2-C4", "length_angstrom": 1.860}
{"bond": "C4-C5", "length_angstrom": 1.529}
{"bond": "C5-N6", "length_angstrom": 1.460}
{"bond": "C4-C7", "length_angstrom": 1.530}
{"bond": "C7-C8", "length_angstrom": 1.509}
{"bond": "C8-C9", "length_angstrom": 1.501}
{"bond": "C9-C10", "length_angstrom": 1.506}
{"bond": "C10-C8", "length_angstrom": 1.501}

{"angle": "C1-P2-C3", "value_degrees": 99.6}
{"angle": "C1-P2-C4", "value_degrees": 100.8}
{"angle": "C3-P2-C4", "value_degrees": 101.9}
{"angle": "P2-C4-C5", "value_degrees": 109.1}
{"angle": "P2-C4-C7", "value_degrees": 115.8}
{"angle": "C5-C4-C7", "value_degrees": 111.2}
{"angle": "C4-C5-N6", "value_degrees": 110.9}
{"angle": "C4-C7-C8", "value_degrees": 112.8}
{"angle": "C7-C8-C9", "value_degrees": 118.3}
{"angle": "C7-C8-C10", "value_degrees": 119.4}
{"angle": "C9-C8-C10", "value_degrees": 60.2}
{"angle": "C8-C9-C10", "value_degrees": 59.9}
{"angle": "C9-C10-C8", "value_degrees": 59.9}